**Bond dissociation enthalpies of C#CCOC(=O)NCc1ccccc1, calculated (isolated molecules, 298.15 K, ±2 kJ/mol)**

bond: radicals formed | bond dissociation enthalpy (kJ/mol)
- C-O: C#C[CH2] + [O]C(=O)NCc1ccccc1 | 312
- C-H: C#CCOC(=O)N[CH]c1ccccc1 + [H] | 346
- C-N: C#CCOC([NH])=O + [CH2]c1ccccc1 | 353
- C-H: C#C[CH]OC(=O)NCc1ccccc1 + [H] | 364
- C-C: C#CCOC(=O)N[CH2] + [c]1ccccc1 | 404
- C-O: C#CC[O] + O=[C]NCc1ccccc1 | 416
- C-N: C#CCO[C]=O + [NH]Cc1ccccc1 | 430
- N-H: C#CCOC(=O)[N]Cc1ccccc1 + [H] | 453
- C-H: C#CCOC(=O)NCc1[c]cccc1 + [H] | 470
- C-H: C#CCOC(=O)NCc1c[c]ccc1 + [H] | 471
- C-H: C#CCOC(=O)NCc1cc[c]cc1 + [H] | 472
- C-C: [C]#C + [CH2]OC(=O)NCc1ccccc1 | 506
- C-H: [C]#CCOC(=O)NCc1ccccc1 + [H] | 558